One bond to hydrogen stretched or pressed: computed positions (Å) and forces (eV/Å, ±0.009); atoms in the order of the SMILES, hydrogens last

molecule	bond	relaxed length (Å)	length (Å)	force on H, away from its neighbour (eV/Å)	energy above the relaxed shape (eV)
CC#C[C@H]1CCC=C[C@@H]1C	C1–H12	1.088	1.415	-4.447	0.988

CC#C[C@H]1CCC=C[C@@H]1C

C1: at (-0.615, 3.101, -2.611); force (0.945, 2.797, 1.905)
C2: at (-0.539, 1.934, -1.736); force (0.044, 0.384, -0.024)
C3: at (-0.484, 0.968, -1.014); force (0.004, -0.003, 0.011)
C4: at (-0.374, -0.206, -0.148); force (-0.030, -0.038, -0.014)
C5: at (0.154, -1.418, -0.921); force (-0.006, -0.015, -0.012)
C6: at (0.092, -2.672, -0.059); force (-0.012, 0.022, 0.004)
C7: at (0.626, -2.415, 1.320); force (0.010, -0.036, 0.017)
C8: at (0.837, -1.190, 1.804); force (0.012, 0.014, 0.018)
C9: at (0.520, 0.082, 1.067); force (0.022, 0.027, 0.009)
C10: at (-0.124, 1.099, 2.003); force (-0.001, 0.007, 0.008)
H11: at (-1.627, 3.235, -2.991); force (0.060, 0.255, 0.181)
H12: at (-0.248, 4.277, -1.914); force (-1.159, -3.676, -2.219)
H13: at (0.054, 2.990, -3.462); force (0.112, 0.255, 0.160)
H14: at (-1.374, -0.454, 0.230); force (0.016, 0.003, -0.003)
H15: at (-0.416, -1.551, -1.840); force (0.001, 0.002, 0.012)
H16: at (1.189, -1.216, -1.207); force (0.007, -0.001, -0.008)
H17: at (0.659, -3.478, -0.528); force (0.005, -0.003, -0.001)
H18: at (-0.940, -3.030, 0.011); force (0.001, 0.002, -0.006)
H19: at (0.852, -3.275, 1.940); force (-0.005, 0.013, -0.013)
H20: at (1.249, -1.079, 2.802); force (-0.015, -0.001, -0.020)
H21: at (1.455, 0.513, 0.691); force (-0.005, -0.006, 0.003)
H22: at (-1.050, 0.699, 2.418); force (0.000, 0.000, -0.004)
H23: at (-0.355, 2.020, 1.470); force (0.002, 0.004, 0.004)
H24: at (0.541, 1.338, 2.833); force (-0.006, -0.007, -0.009)